Torsional profiles, computed (isolated molecules, the rest relaxed at each angle, atoms numbered as in the SMILES, hydrogens last, ±0.4 kJ/mol):

**CC(C)(C)Cc1ccccc1**

{"c1_c2_c5_c6_angle_degrees": -120, "relative_energy_kj_per_mol": 20}
{"c1_c2_c5_c6_angle_degrees": -60, "relative_energy_kj_per_mol": 0}
{"c1_c2_c5_c6_angle_degrees": 0, "relative_energy_kj_per_mol": 20}
{"c1_c2_c5_c6_angle_degrees": 60, "relative_energy_kj_per_mol": 0}
{"c1_c2_c5_c6_angle_degrees": 120, "relative_energy_kj_per_mol": 20}
{"c1_c2_c5_c6_angle_degrees": 180, "relative_energy_kj_per_mol": 0}

**N#Cc1ccc(-c2cc[nH]n2)cc1**

{"c5_c6_c7_c8_angle_degrees": -120, "relative_energy_kj_per_mol": 10}
{"c5_c6_c7_c8_angle_degrees": -60, "relative_energy_kj_per_mol": 10}
{"c5_c6_c7_c8_angle_degrees": 0, "relative_energy_kj_per_mol": 0}
{"c5_c6_c7_c8_angle_degrees": 60, "relative_energy_kj_per_mol": 10}
{"c5_c6_c7_c8_angle_degrees": 120, "relative_energy_kj_per_mol": 10}
{"c5_c6_c7_c8_angle_degrees": 180, "relative_energy_kj_per_mol": 0}

**C=CCC(=O)F**

{"c1_c2_c3_c4_angle_degrees": -120, "relative_energy_kj_per_mol": 0}
{"c1_c2_c3_c4_angle_degrees": -60, "relative_energy_kj_per_mol": 9}
{"c1_c2_c3_c4_angle_degrees": 0, "relative_energy_kj_per_mol": 6}
{"c1_c2_c3_c4_angle_degrees": 60, "relative_energy_kj_per_mol": 9}
{"c1_c2_c3_c4_angle_degrees": 120, "relative_energy_kj_per_mol": 0}
{"c1_c2_c3_c4_angle_degrees": 180, "relative_energy_kj_per_mol": 5}

**FCc1ccc(-c2ccc(F)cc2)[nH]1**

{"f1_c2_c3_c4_angle_degrees": -120, "relative_energy_kj_per_mol": 0}
{"f1_c2_c3_c4_angle_degrees": -60, "relative_energy_kj_per_mol": 8}
{"f1_c2_c3_c4_angle_degrees": 0, "relative_energy_kj_per_mol": 14}
{"f1_c2_c3_c4_angle_degrees": 60, "relative_energy_kj_per_mol": 8}
{"f1_c2_c3_c4_angle_degrees": 120, "relative_energy_kj_per_mol": 0}
{"f1_c2_c3_c4_angle_degrees": 180, "relative_energy_kj_per_mol": 6}

**F[C@@H](Cl)CS**

{"f1_c2_c4_s5_angle_degrees": -120, "relative_energy_kj_per_mol": 31}
{"f1_c2_c4_s5_angle_degrees": -60, "relative_energy_kj_per_mol": 7}
{"f1_c2_c4_s5_angle_degrees": 0, "relative_energy_kj_per_mol": 28}
{"f1_c2_c4_s5_angle_degrees": 60, "relative_energy_kj_per_mol": 0}
{"f1_c2_c4_s5_angle_degrees": 120, "relative_energy_kj_per_mol": 18}
{"f1_c2_c4_s5_angle_degrees": 180, "relative_energy_kj_per_mol": 7}